# Enthalpies of isomers (calculated, gas phase, 298.15 K)

## C11H16ClFSi (±0.6 kcal/mol)

isomer: ΔH relative to the lowest isomer listed (kcal/mol)
C[Si](C)(C)[C@H](Cl)Cc1ccc(F)cc1: 1.6
C[Si](C)(C)C[C@H](Cl)c1ccc(F)cc1: 0.0

## C4H5F3O (±0.4 kcal/mol)

C=C[C@H](O)C(F)(F)F: 9.8
O/C=C/CC(F)(F)F: 4.1
O/C(=C\C(F)F)CF: 17.7
OC/C=C/C(F)(F)F: 10.6
C=COCC(F)(F)F: 16.9
C=CCOC(F)(F)F: 10.1
C/C(O)=C/C(F)(F)F: 0.0
C/C=C\OC(F)(F)F: 7.2

## C12H15NO2 (±0.2 kcal/mol)

C/C(=C/c1ccc([N+](=O)[O-])cc1)C(C)C: 0.4
C/C(=C\c1ccc([N+](=O)[O-])cc1)C(C)C: 0.0

## C11H19N7S2 (±0.3 kcal/mol)

NN[C@H]1[C@H]2S[C@H](S)C[C@@H]2CNC[C@H]1/C=N\c1cnn[nH]1: 0.7
NN[C@H]1[C@H]2S[C@H](S)C[C@@H]2CNC[C@H]1/C=N/c1cnn[nH]1: 0.0
NN[C@H]1[C@H]2S[C@H](S)C[C@H]2CNC[C@@H]1/C=N\c1cnn[nH]1: 0.9
NN[C@H]1[C@H]2S[C@@H](S)C[C@H]2CNC[C@H]1/C=N\c1cnn[nH]1: 2.2

## C5H11ClN2O2S (±0.5 kcal/mol)

NC[C@]1(Cl)CC[C@@H]1S(N)(=O)=O: 6.7
CS(=O)(=O)N1CCN(Cl)CC1: 25.3
CS(=O)(=O)[C@H]1NCC[C@H](Cl)N1: 0.0

## C7H5N3O6 (±0.7 kcal/mol)

O=C(O)N(c1ccc([N+](=O)[O-])cc1)[N+](=O)[O-]: 109.5
COC(=O)c1cnc(C(=O)OC(=O)O)nn1: 0.0
Nc1nc(C(=O)O)cc([N+](=O)[O-])c1C(=O)O: 12.8

## C11H6N4O2 (±0.7 kcal/mol)

O=C(O)c1ccc2cc3cnnnc3cc2n1: 0.0
N#Cc1nccc(-c2ccc([N+](=O)[O-])cc2)n1: 46.8

## C8H12O (±0.4 kcal/mol)

C=C(C)[C@H]1CCCC1=O: 0.0
Cc1cocc1C(C)C: 1.9
C1=C[C@H]([C@H]2CO2)CCC1: 25.9
C=C[C@H]1C[C@H]1/C=C/CO: 41.3